Reaction enthalpies from bond strengths (computed, gas phase, 298.15 K, bond dissociation enthalpies in kcal/mol, machine-learned potential, ±0.6 kcal/mol)

COC(=O)CC(=O)C=CCC=O + hydrogen chloride (Cl) -> COC(=O)CC(=O)C=CC(Cl)C=O + hydrogen ([H][H]): ΔH 18.7 kcal/mol
  broken: C-H in COC(=O)CC(=O)C=CCC=O 81.1, Cl-H in hydrogen chloride (Cl) 103.0
  formed: C-Cl in COC(=O)CC(=O)C=CC(Cl)C=O 61.3, H-H in hydrogen ([H][H]) 104.1

COC(=O)c1cc(OC(C)=O)no1 + chloromethane (CCl) -> CC(=O)Oc1cc(C)on1 + COC(=O)Cl: ΔH -5.4 kcal/mol
  broken: C-C in COC(=O)c1cc(OC(C)=O)no1 109.9, C-Cl in chloromethane (CCl) 83.6
  formed: C-C in CC(=O)Oc1cc(C)on1 112.9, C-Cl in COC(=O)Cl 86.0

CCCC(=O)NCCc1ccccc1 + chloromethane (CCl) -> CC(C)CC(=O)NCCc1ccccc1 + hydrogen chloride (Cl): ΔH -8.9 kcal/mol
  broken: C-H in CCCC(=O)NCCc1ccccc1 99.1, C-Cl in chloromethane (CCl) 83.6
  formed: C-C in CC(C)CC(=O)NCCc1ccccc1 88.6, H-Cl in hydrogen chloride (Cl) 103.0

N#CC(N)CC(F)F + hydrogen chloride (Cl) -> NC(Cl)CC(F)F + hydrogen cyanide (C#N): ΔH 5.6 kcal/mol
  broken: C-C in N#CC(N)CC(F)F 110.9, Cl-H in hydrogen chloride (Cl) 103.0
  formed: C-Cl in NC(Cl)CC(F)F 82.0, C-H in hydrogen cyanide (C#N) 126.3